# Heats of reaction (computed, isolated molecules, 298.15 K, from a machine-learned potential, ±3 kJ/mol)

reaction: type; heat of reaction (kJ/mol)
NCC(=O)COS(=O)(=O)O + CO = COC(O)(CN)COS(=O)(=O)O: addition of methanol to the carbonyl group; -41.5
NCC(=O)COS(=O)(=O)O + NO = NCC(COS(=O)(=O)O)=NO + O: oxime formation; -48.9
NCC(=O)COS(=O)(=O)O + CN = CN=C(CN)COS(=O)(=O)O + O: imine formation with methylamine; -17.8
NCC(=O)COS(=O)(=O)O + C = CC(=O)COS(=O)(=O)O + CN: exchange of groups with methane; 21.3
NCC(=O)COS(=O)(=O)O + C = CC(=O)CN + COS(=O)(=O)O: exchange of groups with methane; 27.2
NCC(=O)COS(=O)(=O)O + ClCl = NC(Cl)C(=O)COS(=O)(=O)O + Cl: chlorination of a saturated carbon; -126.0
NCC(=O)COS(=O)(=O)O + O = NCC(=O)CO + O=S(=O)(O)O: hydrolysis of the sulfonate or sulfate; 25.3
NCC(=O)COS(=O)(=O)O + C#N = N#CC(O)(CN)COS(=O)(=O)O: addition of hydrogen cyanide to the carbonyl group; -51.0
CCC(=O)ON=CC(=O)OC + [H][H] = CCC(=O)ONCC(=O)OC: hydrogenation of the C=N bond; -99.1
CCC(=O)ON=CC(=O)OC + ClCl = COC(=O)C=NOC(=O)C(C)Cl + Cl: chlorination of a saturated carbon; -106.5
CCC(=O)ON=CC(=O)OC + C = CC=NOC(=O)CC + COC=O: exchange of groups with methane; 9.5
CCC(=O)ON=CC(=O)OC + ClCl = CCC(=O)ON=CC(=O)OCCl + Cl: chlorination of a saturated carbon; -113.8
CCC(=O)ON=CC(=O)OC + C = CCC + COC(=O)C=NOC=O: exchange of groups with methane; 37.4
CCC(=O)ON=CC(=O)OC + O = CCC(=O)ON=CC(=O)O + CO: hydrolysis of the C(=O)-O bond; 17.1